Calculated enthalpies of isomers (isolated molecules, 298.15 K, from a machine-learned potential, ±0.2 kcal/mol)

C15H27NO2:

{"isomer": "CC(=O)[C@@]12CCCCCN[C@H]1[C@@H](CCO)CCC2", "relative_enthalpy_kcal_per_mol": 3.5}
{"isomer": "CC(=O)[C@@]12CCCCCN[C@@H]1[C@@H](CCO)CCC2", "relative_enthalpy_kcal_per_mol": 2.1}
{"isomer": "CC(=O)[C@@]12CCCCCN[C@@H]1[C@H](CCO)CCC2", "relative_enthalpy_kcal_per_mol": 0.3}
{"isomer": "CC(=O)[C@@]12CCCCCN[C@H]1[C@H](CCO)CCC2", "relative_enthalpy_kcal_per_mol": 0.0}

C9H9ClFN:

{"isomer": "FC[C@@H]1N[C@@H]1c1ccc(Cl)cc1", "relative_enthalpy_kcal_per_mol": 0.5}
{"isomer": "FC[C@@H]1N[C@H]1c1ccc(Cl)cc1", "relative_enthalpy_kcal_per_mol": 0.0}

C5H9O4P:

{"isomer": "O=P(O)(O)O/C=C/C1CC1", "relative_enthalpy_kcal_per_mol": 1.5}
{"isomer": "O=P(O)(O)O/C=C\\C1CC1", "relative_enthalpy_kcal_per_mol": 0.0}